Relaxed molecules: computed positions (Å); atoms in the order of the SMILES, hydrogens last

atom x y z
C1 0.312 -4.157 2.399
C2 0.451 -3.107 1.815
C3 0.607 -1.859 1.151
C4 0.931 -1.800 -0.156
N5 1.208 -0.663 -0.879
C6 0.961 0.656 -0.316
C7 -0.465 0.927 -0.079
C8 -1.640 1.117 0.112
C9 -3.063 1.338 0.354
C10 1.625 1.676 -1.206
C11 1.013 2.711 -1.772
H12 0.194 -5.081 2.907
H13 0.448 -0.962 1.732
H14 1.042 -2.718 -0.718
H15 1.013 -0.728 -1.864
H16 1.476 0.676 0.651
H17 -3.561 0.397 0.577
H18 -3.209 2.009 1.197
H19 -3.539 1.778 -0.521
H20 2.681 1.498 -1.369
H21 1.561 3.399 -2.400
H22 -0.041 2.892 -1.613

Bonds of each atom but hydrogen, with their lengths:
C1: C2 1.209, H12 1.061
C2: C1 1.209, C3 1.422
C3: C2 1.422, C4 1.348, H13 1.080
C4: C3 1.348, N5 1.376, H14 1.082
N5: C4 1.376, C6 1.455, H15 1.006
C6: N5 1.455, C7 1.471, C10 1.508, H16 1.096
C7: C6 1.471, C8 1.205
C8: C7 1.205, C9 1.460
C9: C8 1.460, H17 1.088, H18 1.087, H19 1.089
C10: C6 1.508, C11 1.329, H20 1.083
C11: C10 1.329, H21 1.081, H22 1.081

Double bonds: C3=C4, C10=C11
Triple bonds: C1#C2, C7#C8

SMILES: C#C/C=C/N[C@H](C#CC)C=C

atom x y z
C1 -3.700 -1.026 3.880
O2 -3.943 -0.692 2.525
C3 -2.868 -0.582 1.712
C4 -3.149 -0.256 0.379
C5 -2.121 -0.120 -0.527
C6 -0.789 -0.314 -0.134
C7 0.283 -0.135 -1.138
O8 0.034 0.373 -2.227
C9 1.653 -0.593 -0.806
C10 2.759 -0.039 -1.318
C11 2.781 1.123 -2.280
O12 2.433 0.711 -3.589
C13 4.168 1.714 -2.407
Cl14 4.726 2.332 -0.830
C15 -0.522 -0.635 1.193
C16 -1.551 -0.767 2.123
H17 -3.209 -1.996 3.963
H18 -4.675 -1.071 4.354
H19 -3.091 -0.265 4.369
H20 -4.181 -0.118 0.089
H21 -2.324 0.136 -1.557
H22 1.748 -1.425 -0.121
H23 3.719 -0.456 -1.034
H24 2.096 1.898 -1.928
H25 1.499 0.469 -3.525
H26 4.879 0.960 -2.736
H27 4.163 2.543 -3.105
H28 0.496 -0.765 1.529
H29 -1.312 -1.007 3.147

Bonds of each atom but hydrogen, with their lengths:
C1: O2 1.417, H17 1.090, H18 1.085, H19 1.090
O2: C1 1.417, C3 1.352
C3: O2 1.352, C4 1.401, C16 1.392
C4: C3 1.401, C5 1.377, H20 1.081
C5: C4 1.377, C6 1.402, H21 1.081
C6: C5 1.402, C7 1.480, C15 1.391
C7: C6 1.480, O8 1.227, C9 1.482
O8: C7 1.227
C9: C7 1.482, C10 1.339, H22 1.082
C10: C9 1.339, C11 1.509, H23 1.085
C11: C10 1.509, O12 1.416, C13 1.513, H24 1.093
O12: C11 1.416, H25 0.967
C13: C11 1.513, Cl14 1.783, H26 1.087, H27 1.084
Cl14: C13 1.783
C15: C6 1.391, C16 1.393, H28 1.080
C16: C3 1.392, C15 1.393, H29 1.079

Double bonds: C7=O8, C9=C10
Aromatic bonds: C3:C4, C3:C16, C4:C5, C5:C6, C6:C15, C15:C16

SMILES: COc1ccc(C(=O)/C=C\[C@H](O)CCl)cc1